## Enthalpies of isomers (calculated, gas phase, 298.15 K, ±0.9 kJ/mol)

### C6H9NO4S

| isomer | relative enthalpy (kJ/mol) |
| --- | --- |
| C[S@](=O)[C@H]1C(=O)OC[C@H]1C(N)=O | 21 |
| C[S@](=O)[C@@H]1C(=O)OC[C@@H]1C(N)=O | 18 |
| C[S@](=O)[C@H]1C(=O)OC[C@@H]1C(N)=O | 5 |
| C[S@](=O)[C@@H]1C(=O)OC[C@H]1C(N)=O | 0 |

### C10H12O2

| isomer | relative enthalpy (kJ/mol) |
| --- | --- |
| C#CC/C=C/O[C@H](C=C)[C@H]1CO1 | 3 |
| C#CC/C=C/O[C@H](C=C)[C@@H]1CO1 | 1 |
| C#CC/C=C\O[C@H](C=C)[C@@H]1CO1 | 0 |
| C#CC/C=C\O[C@H](C=C)[C@H]1CO1 | 0 |

### C4H3Cl2NO

| isomer | relative enthalpy (kJ/mol) |
| --- | --- |
| ClCc1cc(Cl)on1 | 95 |
| Oc1cc(Cl)[nH]c1Cl | 0 |

### C10H16O2

| isomer | relative enthalpy (kJ/mol) |
| --- | --- |
| CC(=O)[C@H]1CC[C@H]2CCO[C@@H]2C1 | 13 |
| CC(=O)[C@H]1CC[C@@H]2CCO[C@H]2C1 | 9 |
| CC(=O)[C@H]1CC[C@@H]2CCO[C@@H]2C1 | 0 |

### C12H16

| isomer | relative enthalpy (kJ/mol) |
| --- | --- |
| C#CC[C@@H]1CC[C@H](C#CC)CC1 | 7 |
| C#CC[C@@H]1CC[C@@H](C#CC)CC1 | 0 |

### C7H8ClNO

| isomer | relative enthalpy (kJ/mol) |
| --- | --- |
| C=C(CCl)CO/C=C\C#N | 2 |
| C=C(CCl)CO/C=C/C#N | 0 |

### C13H14O4

| isomer | relative enthalpy (kJ/mol) |
| --- | --- |
| C=CO[C@H](/C=C\C(=O)O)c1ccc(OC)cc1 | 3 |
| C=CO[C@H](/C=C/C(=O)O)c1ccc(OC)cc1 | 0 |

### C10H16O4

| isomer | relative enthalpy (kJ/mol) |
| --- | --- |
| O=C(O[C@H]1CCOC1)[C@@H]1CCCOC1 | 0 |
| O=C(O[C@H]1CCOC1)[C@H]1CCCOC1 | 0 |